## Computed geometry (isolated molecules, Å, at the energy minimum)

### CN(C)c1cccc2cc(C(C)(C)C)[nH]c12, C14H20N2

36
C14H20N2
C -3.1818 0.1671 -0.0066
H 1.0034 0.7968 -2.2380
H -0.5532 4.3553 -0.7241
H 1.2695 0.3622 0.0678
N 0.1645 2.4851 -1.3074
C 0.6148 -3.3585 1.9881
C 1.1991 -2.1130 1.3298
H 2.4540 -0.4318 1.9400
H 0.8994 4.3750 -1.7344
H 2.8066 -1.9455 2.7697
H -4.0224 -0.4287 0.3206
H 1.5809 -3.1033 -0.5652
C -1.8644 -0.2692 0.2020
C -2.2979 2.1777 -1.0640
H 1.3620 -1.0154 3.1973
H -0.6773 4.0608 -2.4726
C -0.0633 3.8916 -1.5770
C 2.1282 -2.5363 0.1874
H 1.4207 -3.9821 2.3758
H 2.9348 -3.1606 0.5743
H -2.5052 3.1205 -1.5486
C 0.0884 -1.2542 0.7930
H -1.7943 -2.2333 1.2970
N 0.3720 -0.0837 0.1126
C -0.9852 1.7622 -0.8930
C 2.0020 -1.3258 2.3719
H 2.5791 -1.6724 -0.3021
H -0.0395 -3.0925 2.8182
C -1.2723 -1.4072 0.8466
C 0.8406 1.8534 -2.4373
C -3.3780 1.3879 -0.6222
C -0.8013 0.5380 -0.2371
H -4.3834 1.7524 -0.7803
H 0.0416 -3.9471 1.2721
H 0.2527 1.9392 -3.3608
H 1.8052 2.3353 -2.5935

Rotational constants (GHz): 0.905, 0.355, 0.279

### COC(=O)c1cc2cccc(C(C)=O)c2[nH]1, C12H11NO3

27
C12H11NO3
O 2.0013 -1.8358 2.8587
C 0.8337 -0.7273 1.1792
C -1.9529 0.3691 -2.2490
H -2.0003 -2.8308 -1.0804
H -0.8324 4.2409 -2.5097
H 2.9901 -2.8225 4.3086
C -0.3925 0.1226 -0.4690
C -1.7177 -1.7911 -1.1714
C -0.9910 0.9540 -1.4333
C 1.8415 -0.6599 2.2397
H -1.0763 2.8413 -3.5791
H 0.0634 -2.7672 1.1249
H 3.9541 -1.5516 3.5045
H -3.0663 -1.3894 -2.7804
H 0.9914 1.3108 0.5719
C -0.5897 2.3716 -1.5416
C -0.7430 -1.2430 -0.3273
C -1.2485 3.2414 -2.5804
H -2.3255 3.2795 -2.4199
C 0.0549 -1.7656 0.7337
O 2.4534 0.3446 2.5170
C 2.9793 -1.8172 3.9049
H 2.6995 -1.0970 4.6690
C -2.3128 -0.9817 -2.1223
N 0.5620 0.4076 0.4539
H -2.4401 0.9677 -3.0054
O 0.2642 2.8289 -0.7970

Rotational constants (GHz): 1.053, 0.320, 0.246

### COC(=O)c1cc2cccc(C(C)C)c2[nH]1, C13H15NO2

31
C13H15NO2
H -1.9070 -5.3534 0.9169
C 0.8918 -1.4993 1.5300
H -0.3556 -6.0963 1.3973
H -0.6643 -5.6605 -0.3072
H -1.7818 3.7985 -1.9824
C 1.9540 0.8243 2.0364
H -0.1481 4.1696 -1.4507
O -0.2379 -4.1228 1.0217
C -0.7052 -3.1113 0.2821
C 1.1131 -0.0966 1.3890
C 1.9018 2.1433 1.6427
C -1.0402 3.5897 -1.2121
O -1.5596 -3.2275 -0.5680
C -0.8370 -5.3904 0.7311
H -1.1502 -0.7450 -0.8149
C -0.1489 1.6504 -2.5240
C -0.0686 -1.8381 0.6103
H -1.4293 3.9383 -0.2565
N -0.4529 -0.7214 -0.0928
H 1.3681 -2.1782 2.2146
H -0.8395 1.8735 -3.3375
H 0.0637 0.5816 -2.5374
C 1.0311 2.5710 0.6170
H 1.0258 3.6191 0.3534
H -1.6782 1.5701 -1.0271
H 0.7874 2.1757 -2.7149
H 2.5346 2.8738 2.1263
C -0.7305 2.0992 -1.1801
H 2.6205 0.5041 2.8249
C 0.2539 0.3586 0.3630
C 0.1893 1.7000 -0.0510

Rotational constants (GHz): 1.008, 0.307, 0.244

### COC(=O)c1cc2cccc(CN)c2[nH]1, C11H12N2O2

27
C11H12N2O2
O -1.1386 -2.2973 2.6552
H -1.6409 2.4129 -1.7445
C -1.4650 -1.7157 1.4935
C 0.8124 1.2863 -1.6452
H -1.7778 -3.4835 4.1497
O -2.5400 -1.8404 0.9529
C 0.5493 0.4678 -0.5354
H -1.4421 -0.1799 -0.7396
C -0.3755 -0.9044 0.9525
H -0.1397 0.5230 -3.3865
H -2.4516 -3.9023 2.5499
H 1.2998 -1.0221 2.3453
H 2.2895 2.5571 -2.4967
N -0.5701 -0.2547 -0.2403
H -3.0619 -2.4827 3.4147
H -2.1949 1.5987 -3.0384
N -1.5430 1.5513 -2.2669
C 0.8815 -0.6301 1.4353
C 2.7432 0.8896 0.4281
H 3.4816 0.7379 1.2030
C 1.4921 0.2540 0.4975
H 0.1416 2.2591 -3.4077
C -0.1716 1.4255 -2.7716
C 2.0472 1.9076 -1.6650
C 3.0032 1.7138 -0.6461
H 3.9546 2.2216 -0.7175
C -2.1832 -3.0930 3.2238

Rotational constants (GHz): 1.164, 0.373, 0.286

### COC(=O)c1cc2cccc(Cl)c2[nH]1, C10H8ClNO2

22
C10H8ClNO2
C -0.5460 -2.6960 2.4744
H -0.2987 2.9507 -3.8003
C 0.1243 0.5916 -0.6257
O 0.5454 2.7994 -1.3264
N 0.1707 0.9356 0.7043
C -0.2475 -1.2723 0.5710
H 0.3946 1.6612 -4.8234
H -0.2154 -1.2849 -1.6826
C 0.3360 1.6448 -1.6196
H 1.4456 2.6439 -3.7646
C 0.4675 2.1842 -3.8777
Cl 0.1368 1.0244 3.8570
H -0.7363 -3.6687 2.9042
O 0.2700 1.1830 -2.8719
H 0.3342 1.8684 1.0413
C -0.4969 -2.5477 1.1035
H -0.3955 -1.7403 4.4127
C -0.1066 -0.3464 2.8338
C -0.0536 -0.1812 1.4495
H -0.6475 -3.3960 0.4512
C -0.1287 -0.7511 -0.7529
C -0.3525 -1.6024 3.3424

Rotational constants (GHz): 1.255, 0.352, 0.275

### COC(=O)c1cc2cccc(F)c2[nH]1, C10H8FNO2

22
C10H8FNO2
H 4.6014 0.4338 2.1831
H 3.3957 -0.0033 3.4259
H 3.5054 1.6717 2.8582
H -1.2356 0.6394 1.6833
C -2.7813 -0.0499 -0.6691
C -1.4303 -0.0239 -0.3320
C 0.8125 -0.2557 -0.6165
C -2.1852 -0.8186 -2.8693
H -2.5084 -1.1247 -3.8535
N -0.8097 0.3234 0.8303
O 2.7141 0.3236 1.4919
C 3.6083 0.6295 2.5687
H 1.7916 -0.4483 -1.0174
C -3.1647 -0.4424 -1.9245
C -0.4470 -0.3978 -1.2744
H -0.1039 -1.0916 -3.2970
F -3.6861 0.3160 0.2560
H -4.2150 -0.4577 -2.1742
C 0.5466 0.1839 0.6560
O 1.0102 0.8896 2.8536
C -0.8413 -0.8018 -2.5626
C 1.4227 0.5048 1.7834

Rotational constants (GHz): 1.759, 0.382, 0.314